# Heats of reaction, computed (isolated molecules, 298.15 K, machine-learned potential, ±3 kJ/mol)

reaction,type,ΔH (kJ/mol),Gibbs energy of reaction (kJ/mol)
CN(C)c1cccc(S(C)(=O)=O)c1 + ClCl → CN(CCl)c1cccc(S(C)(=O)=O)c1 + Cl,chlorination of a saturated carbon,-136.9,-132.9
CN(C)c1cccc(S(C)(=O)=O)c1 + ClCl → CN(C)c1cccc(S(=O)(=O)CCl)c1 + Cl,chlorination of a saturated carbon,-98.0,-94.8
CN(C)c1cccc(S(C)(=O)=O)c1 + ClCl → CN(C)c1ccc(Cl)c(S(C)(=O)=O)c1 + Cl,chlorination of the aromatic ring,-107.2,-104.2
CN(C)c1cccc(S(C)(=O)=O)c1 + O[N+](=O)[O-] → CN(C)c1cccc(S(C)(=O)=O)c1[N+](=O)[O-] + O,nitration of the aromatic ring with nitric acid,-81.0,-71.4
CN(C)c1cccc(S(C)(=O)=O)c1 + O[N+](=O)[O-] → CN(C)c1ccc([N+](=O)[O-])c(S(C)(=O)=O)c1 + O,nitration of the aromatic ring with nitric acid,-103.5,-96.9
CN(C)c1cccc(S(C)(=O)=O)c1 + ClCl → CN(C)c1cc(Cl)cc(S(C)(=O)=O)c1 + Cl,chlorination of the aromatic ring,-121.2,-119.7